Bond lengths and angles (computed, gas phase, atoms numbered as in the SMILES, hydrogens last)

**CC(=O)OC(=O)C(=O)P(C)C**

| bond | length (Å) |
| --- | --- |
| C1-C2 | 1.490 |
| C2=O3 | 1.198 |
| C2-O4 | 1.376 |
| O4-C5 | 1.376 |
| C5=O6 | 1.191 |
| C5-C7 | 1.536 |
| C7=O8 | 1.211 |
| C7-P9 | 1.842 |
| P9-C10 | 1.831 |
| P9-C11 | 1.838 |

| angle | value (degrees) |
| --- | --- |
| C1-C2-O3 | 127.4 |
| C1-C2-O4 | 110.9 |
| O3-C2-O4 | 121.6 |
| C2-O4-C5 | 116.0 |
| O4-C5-O6 | 121.2 |
| O4-C5-C7 | 115.2 |
| O6-C5-C7 | 123.2 |
| C5-C7-O8 | 118.6 |
| C5-C7-P9 | 116.5 |
| O8-C7-P9 | 124.6 |
| C7-P9-C10 | 96.3 |
| C7-P9-C11 | 99.4 |
| C10-P9-C11 | 101.8 |

**CN(C)[C@H]1CC[C@@H](C2CC2)C1**

| bond | length (Å) |
| --- | --- |
| C1-N2 | 1.453 |
| N2-C3 | 1.454 |
| N2-C4 | 1.457 |
| C4-C5 | 1.544 |
| C5-C6 | 1.542 |
| C6-C7 | 1.533 |
| C7-C8 | 1.501 |
| C8-C9 | 1.501 |
| C9-C10 | 1.506 |
| C7-C11 | 1.526 |
| C11-C4 | 1.527 |
| C10-C8 | 1.502 |

| angle | value (degrees) |
| --- | --- |
| C1-N2-C3 | 109.0 |
| C1-N2-C4 | 111.0 |
| C3-N2-C4 | 110.2 |
| N2-C4-C5 | 112.4 |
| N2-C4-C11 | 114.1 |
| C5-C4-C11 | 104.2 |
| C4-C5-C6 | 106.2 |
| C5-C6-C7 | 105.5 |
| C6-C7-C8 | 114.3 |
| C6-C7-C11 | 102.6 |
| C8-C7-C11 | 114.7 |
| C7-C8-C9 | 119.6 |
| C7-C8-C10 | 119.4 |
| C9-C8-C10 | 60.2 |

**CC(=O)Nc1nonc1N(C)C**

| bond | length (Å) |
| --- | --- |
| C1-C2 | 1.498 |
| C2=O3 | 1.211 |
| C2-N4 | 1.391 |
| N4-C5 | 1.377 |
| C5:N6 | 1.300 |
| N6:O7 | 1.380 |
| O7:N8 | 1.372 |
| N8:C9 | 1.302 |
| C9-N10 | 1.385 |
| N10-C11 | 1.463 |
| N10-C12 | 1.458 |
| C9:C5 | 1.436 |

| angle | value (degrees) |
| --- | --- |
| C1-C2-O3 | 124.0 |
| C1-C2-N4 | 117.6 |
| O3-C2-N4 | 118.4 |
| C2-N4-C5 | 130.1 |
| N4-C5-N6 | 126.8 |
| N4-C5-C9 | 124.0 |
| N6-C5-C9 | 109.2 |
| C5-N6-O7 | 105.3 |
| N6-O7-N8 | 111.3 |
| O7-N8-C9 | 105.9 |
| N8-C9-N10 | 125.3 |
| N8-C9-C5 | 108.3 |
| N10-C9-C5 | 126.2 |
| C9-N10-C11 | 113.9 |